Isomers, computed (isolated molecules, 298.15 K)

C12H17BrN4O (±0.012 eV):

| isomer | enthalpy above the lowest of these (eV) |
| --- | --- |
| O=C[C@@H]1CC[C@H](Br)C[C@@H](Nc2ccnnc2)CN1 | 0.000 |
| O=C[C@@H]1CC[C@@H](Br)C[C@@H](Nc2ccnnc2)CN1 | 0.064 |
| O=C[C@@H]1CC[C@H](Br)C[C@H](Nc2ccnnc2)CN1 | 0.070 |
| O=C[C@@H]1CC[C@@H](Br)C[C@H](Nc2ccnnc2)CN1 | 0.119 |

C8H9NO2 (±0.009 eV):

| isomer | enthalpy above the lowest of these (eV) |
| --- | --- |
| C#CC/C=C/C=N/OC(C)=O | 0.000 |
| C#CC/C=C/C=N\OC(C)=O | 0.029 |
| C#CC/C=C\C=N\OC(C)=O | 0.111 |
| C#CC/C=C\C=N/OC(C)=O | 0.145 |

C14H12O3 (±0.012 eV):

| isomer | enthalpy above the lowest of these (eV) |
| --- | --- |
| COC(=O)c1cccc(/C=C/c2ccco2)c1 | 0.000 |
| COC(=O)c1cccc(/C=C\c2ccco2)c1 | 0.177 |

C4H5ClN2O3 (±0.02 eV):

| isomer | enthalpy above the lowest of these (eV) |
| --- | --- |
| O=C1C[C@@H](Cl)CN1[N+](=O)[O-] | 0.000 |
| O=C1C[C@@H]([N+](=O)[O-])CN1Cl | 0.295 |

C6H7NO3 (±0.02 eV):

| isomer | enthalpy above the lowest of these (eV) |
| --- | --- |
| N#CCC[C@@H](C=O)C(=O)O | 0.000 |
| N#C[C@@H](CC=O)CC(=O)O | 0.007 |
| N#C[C@@H]1C[C@@H](CO)C(=O)O1 | 0.334 |
| O=C/N=C/C=C/CC(=O)O | 0.564 |
| C=C[C@@H](N=C=O)C(=O)OC | 0.591 |
| O=Cc1ocnc1CCO | 0.820 |
| NC(=O)C(=O)C(=O)C1CC1 | 0.908 |
| COc1cc([C@@H]2CO2)on1 | 3.229 |

C9H15NO3 (±0.01 eV):

| isomer | enthalpy above the lowest of these (eV) |
| --- | --- |
| C=C[C@@H](OC)OC/C=C\NC(C)=O | 0.000 |
| C=C[C@@H](OC)OC/C=C/NC(C)=O | 0.074 |

C7H15N3O (±0.02 eV):

| isomer | enthalpy above the lowest of these (eV) |
| --- | --- |
| CC(=O)N/C=C\N(C)CCN | 0.000 |
| CC(=O)NCN(C)/C=C/CN | 0.070 |
| CN(C)C[C@@](O)(C#N)N(C)C | 0.871 |

C3H5BrO2S2 (±0.016 eV):

| isomer | enthalpy above the lowest of these (eV) |
| --- | --- |
| O=C(O)CSSCBr | 0.000 |
| CS(=O)(=O)CC(=S)Br | 1.484 |